**Reaction enthalpies from bond strengths (calculated, isolated molecules, 298.15 K, bond dissociation enthalpies in kcal/mol, ±0.5 kcal/mol)**

C=CCC(C)C(C)=O + F -> C=CF + CC(=O)C(C)C: ΔH 11.3 kcal/mol
  broken: C-C in C=CCC(C)C(C)=O 101.3, F-H in F 136.3
  formed: C-F in C=CF 124.1, C-H in CC(=O)C(C)C 102.2

C=CCC(C)C(C)C + O -> CC(C)C(C)CO + C=C: ΔH 14.6 kcal/mol
  broken: C-C in C=CCC(C)C(C)C 100.2, O-H in O 118.6
  formed: C-O in CC(C)C(C)CO 93.7, C-H in C=C 110.5